Isomers, calculated (isolated molecules, 298.15 K, ±1.1 kJ/mol):

C16H31NOSSi:

isomer: ΔH relative to the lowest isomer listed (kJ/mol)
C#C[C@@H]1CS[C@@H](C(C)(C)C)NC[C@@H](OC)[C@@H]1[Si](C)(C)C: 0
C#C[C@@H]1CS[C@H](C(C)(C)C)NC[C@@H](OC)[C@H]1[Si](C)(C)C: 10
C#C[C@@H]1CS[C@@H](C(C)(C)C)NC[C@H](OC)[C@@H]1[Si](C)(C)C: 15
C#C[C@@H]1CS[C@@H](C(C)(C)C)NC[C@@H](OC)[C@H]1[Si](C)(C)C: 18

C7H13F3N2O:

NN[C@@H]1CCOC[C@@H](C(F)(F)F)C1: 0
NN[C@@H]1CCOC[C@H](C(F)(F)F)C1: 1